## Enthalpies of homolysis, calculated (isolated molecules, 298.15 K, some bonds left out, from a machine-learned potential, ±1.8 kJ/mol)

### OC(S)C(F)F

bond: radicals formed | enthalpy of homolysis (kJ/mol)
- C-S: O[CH]C(F)F + sulfanyl radical, [SH] | 299
- C-C: O[CH]S + F[CH]F | 362
- C-O: hydroxyl radical, [OH] + FC(F)[CH]S | 372
- S-H: OC([S])C(F)F + hydrogen atom, [H] | 372
- C-H: O[C](S)C(F)F + hydrogen atom, [H] | 389
- C-H: OC(S)[C](F)F + hydrogen atom, [H] | 425
- O-H: [O]C(S)C(F)F + hydrogen atom, [H] | 441
- C-F: OC(S)[CH]F + fluorine atom, [F] | 502

### OC(S)C1CC1

- C-S: O[CH]C1CC1 + sulfanyl radical, [SH] | 300
- S-H: OC([S])C1CC1 + hydrogen atom, [H] | 369
- C-O: hydroxyl radical, [OH] + S[CH]C1CC1 | 378
- C-H: O[C](S)C1CC1 + hydrogen atom, [H] | 380
- C-C: O[CH]S + [CH]1CC1 | 392
- O-H: [O]C(S)C1CC1 + hydrogen atom, [H] | 432
- C-H: OC(S)[C]1CC1 + hydrogen atom, [H] | 448
- C-H: OC(S)C1[CH]C1 + hydrogen atom, [H] | 457

### OC(S)C1CCC1

- C-S: O[CH]C1CCC1 + sulfanyl radical, [SH] | 303
- C-C: O[CH]S + [CH]1CCC1 | 360
- S-H: OC([S])C1CCC1 + hydrogen atom, [H] | 368
- C-O: hydroxyl radical, [OH] + S[CH]C1CCC1 | 380
- C-H: O[C](S)C1CCC1 + hydrogen atom, [H] | 384
- C-H: OC(S)[C]1CCC1 + hydrogen atom, [H] | 412
- C-H: OC(S)C1C[CH]C1 + hydrogen atom, [H] | 418
- C-H: OC(S)C1[CH]CC1 + hydrogen atom, [H] | 421
- O-H: [O]C(S)C1CCC1 + hydrogen atom, [H] | 435

### OC(S)C1CO1

- C-S: O[CH]C1CO1 + sulfanyl radical, [SH] | 288
- C-O: hydroxyl radical, [OH] + S[CH]C1CO1 | 367
- S-H: OC([S])C1CO1 + hydrogen atom, [H] | 370
- C-H: O[C](S)C1CO1 + hydrogen atom, [H] | 379
- C-C: O[CH]S + [CH]1CO1 | 379
- C-H: OC(S)[C]1CO1 + hydrogen atom, [H] | 435
- O-H: [O]C(S)C1CO1 + hydrogen atom, [H] | 437
- C-H: OC(S)C1[CH]O1 + hydrogen atom, [H] | 438

### OC(S)CCl

- C-S: O[CH]CCl + sulfanyl radical, [SH] | 293
- C-C: O[CH]S + [CH2]Cl | 344
- C-Cl: [CH2]C(O)S + chlorine atom, [Cl] | 349
- S-H: OC([S])CCl + hydrogen atom, [H] | 369
- C-O: hydroxyl radical, [OH] + S[CH]CCl | 374
- C-H: O[C](S)CCl + hydrogen atom, [H] | 378
- C-H: OC(S)[CH]Cl + hydrogen atom, [H] | 411
- O-H: [O]C(S)CCl + hydrogen atom, [H] | 439

### OC(S)Cl

- C-S: O[CH]Cl + sulfanyl radical, [SH] | 293
- C-Cl: O[CH]S + chlorine atom, [Cl] | 326
- S-H: OC([S])Cl + hydrogen atom, [H] | 367
- C-O: hydroxyl radical, [OH] + S[CH]Cl | 382
- C-H: O[C](S)Cl + hydrogen atom, [H] | 395
- O-H: [O]C(S)Cl + hydrogen atom, [H] | 434

### OC(S)Oc1ccccc1

- C-O: O[CH]S + phenoxy radical, [O]c1ccccc1 | 273
- C-S: O[CH]Oc1ccccc1 + sulfanyl radical, [SH] | 302
- S-H: OC([S])Oc1ccccc1 + hydrogen atom, [H] | 374
- C-H: O[C](S)Oc1ccccc1 + hydrogen atom, [H] | 397
- C-O: hydroxyl radical, [OH] + S[CH]Oc1ccccc1 | 398
- C-H: OC(S)Oc1c[c]ccc1 + hydrogen atom, [H] | 471
- C-H: OC(S)Oc1[c]cccc1 + hydrogen atom, [H] | 474
- C-H: OC(S)Oc1cc[c]cc1 + hydrogen atom, [H] | 475

### OC(S)S

- C-S: O[CH]S + sulfanyl radical, [SH] | 282
- S-H: OC([S])S + hydrogen atom, [H] | 356
- C-O: hydroxyl radical, [OH] + S[CH]S | 364
- C-H: O[C](S)S + hydrogen atom, [H] | 376
- O-H: [O]C(S)S + hydrogen atom, [H] | 434